**Geometry and vibrations (calculated, isolated molecules, Å, at the energy minimum)**

C=CO[C@@H](/C=C/N(C)C)P(C)C, C9H18NOP

30
C=CO[C@@H](/C=C/N(C)C)P(C)C
H -3.03 -0.33 -2.22
H -3.14 -2.15 0.50
C -2.64 -1.33 -2.41
H 1.42 1.44 -2.18
C -0.29 -0.33 -1.22
H 3.54 -0.58 2.60
C -2.34 -1.41 0.38
H 3.26 -0.87 0.88
H -2.77 -0.42 0.34
H -1.68 -1.48 1.24
H 2.39 1.14 3.69
C 2.77 -0.73 1.84
H 0.93 1.83 2.97
C 0.64 2.19 -2.18
H -3.46 -2.05 -2.40
C 0.92 0.43 0.83
N 1.92 0.43 1.80
P -1.40 -1.82 -1.14
H 2.22 -1.65 2.08
H 1.44 -1.30 -0.29
H -2.18 -1.36 -3.40
H -1.31 2.78 -1.63
H 0.23 1.26 0.91
C -0.57 2.00 -1.65
O -1.07 0.86 -1.10
H 0.89 0.19 3.64
H 0.15 -0.35 -2.23
H 0.87 3.16 -2.59
C 0.78 -0.44 -0.18
C 1.51 0.91 3.10

Harmonic vibrations (cm^-1): 36, 54, 69, 79, 126, 147, 156, 172, 186, 204, 218, 234, 240, 247, 262, 282, 320, 378, 392, 439, 516, 575, 666, 688, 710, 732, 778, 804, 835, 838, 874, 892, 907, 937, 970, 974, 984, 1000, 1084, 1092, 1122, 1128, 1174, 1220, 1238, 1246, 1309, 1321, 1326, 1344, 1360, 1375, 1380, 1440, 1447, 1462, 1472, 1473, 1475, 1484, 1493, 1498, 1515, 1527, 1676, 1713, 2968, 2975, 2991, 3034, 3036, 3084, 3084, 3123, 3127, 3128, 3130, 3132, 3132, 3176, 3181, 3187, 3197, 3273
Zero-point energy: 678 kJ/mol
Entropy at 298.15 K (vibrations below 60 cm^-1 counted as 60): 522.8 J/(mol K)
Rotational constants (GHz): 1.058, 0.499, 0.401

C#CCC(=O)O[C@@H](Br)C=C, C7H7BrO2

17
C#CCC(=O)O[C@@H](Br)C=C
H 0.95 -3.09 0.31
C -0.27 2.40 -0.69
Br -2.10 0.80 2.34
H -2.30 2.52 -0.14
C 1.05 -2.02 0.49
H -2.30 -0.02 0.03
H 0.64 1.81 -0.70
C -0.35 -1.43 0.46
C -1.39 1.93 -0.15
H 1.42 -1.89 1.51
C -1.52 0.59 0.47
C 2.72 -0.92 -1.26
C 1.96 -1.41 -0.46
H -0.25 3.38 -1.14
O -0.29 -0.08 0.44
O -1.36 -2.07 0.47
H 3.39 -0.49 -1.96

Harmonic vibrations (cm^-1): 21, 54, 60, 101, 115, 177, 222, 296, 312, 320, 394, 463, 532, 591, 614, 654, 667, 734, 753, 910, 952, 961, 981, 996, 1014, 1044, 1147, 1202, 1236, 1285, 1323, 1333, 1387, 1455, 1463, 1690, 1823, 2187, 3057, 3131, 3136, 3164, 3192, 3260, 3463
Zero-point energy: 322 kJ/mol
Entropy at 298.15 K (vibrations below 60 cm^-1 counted as 60): 446.7 J/(mol K)
Rotational constants (GHz): 1.480, 0.571, 0.457

CC[P@@](CBr)OC(=O)c1nnc(S(N)(=O)=O)c2c(C)nnnc12, C10H12BrN6O4PS

35
CC[P@@](CBr)OC(=O)c1nnc(S(N)(=O)=O)c2c(C)nnnc12
H -2.21 4.47 -1.25
H -2.97 3.25 -2.30
O -3.13 1.47 -3.87
C -1.65 2.50 -0.81
P 1.60 -2.44 2.76
H -0.66 -0.40 -5.11
N -0.92 0.87 1.27
N -1.00 -0.85 -2.44
H 3.61 -1.47 0.74
C -0.63 -0.99 -0.18
H -0.43 -1.96 4.02
Br 1.33 -2.15 5.76
H 3.58 -1.68 3.81
O -0.74 2.09 -4.22
N -1.58 2.92 0.44
C -2.06 3.54 -1.79
C 0.59 -1.61 4.05
S -1.75 1.13 -3.94
H -1.29 3.68 -2.55
H 0.63 -0.53 3.99
H 4.34 -2.78 1.67
N -1.22 2.11 1.46
H -2.28 -0.80 -4.89
C 4.07 -1.72 1.70
H 2.84 -0.37 2.89
N -0.64 -1.58 -1.34
C -0.25 -1.82 1.01
O 0.99 -1.56 1.41
C -1.34 1.14 -1.11
H 4.98 -1.14 1.80
C 3.12 -1.43 2.86
O -1.01 -2.60 1.53
N -1.61 -0.06 -5.02
C -0.97 0.38 -0.00
C -1.33 0.41 -2.34

Harmonic vibrations (cm^-1): 11, 15, 24, 28, 57, 70, 75, 78, 95, 118, 130, 151, 155, 161, 178, 195, 217, 219, 242, 253, 266, 272, 299, 319, 335, 361, 398, 416, 453, 476, 492, 504, 515, 538, 555, 602, 615, 637, 662, 677, 691, 706, 744, 754, 758, 776, 815, 830, 854, 857, 904, 916, 949, 994, 1012, 1016, 1027, 1052, 1062, 1087, 1103, 1104, 1170, 1174, 1204, 1222, 1270, 1290, 1292, 1325, 1376, 1380, 1415, 1419, 1421, 1446, 1457, 1458, 1478, 1492, 1508, 1515, 1530, 1594, 1605, 1608, 1794, 3040, 3044, 3067, 3093, 3096, 3122, 3127, 3144, 3174, 3179, 3536, 3645
Zero-point energy: 632 kJ/mol
Entropy at 298.15 K (vibrations below 60 cm^-1 counted as 60): 688.5 J/(mol K)
Rotational constants (GHz): 0.440, 0.075, 0.071

CO/C(CF)=N\CF, C4H7F2NO

15
CO/C(CF)=N\CF
C 0.32 0.32 -0.03
H 2.00 -0.84 0.67
H -0.21 -2.20 -1.11
N 0.15 1.57 0.10
C -0.51 -1.94 -0.10
F -1.16 3.39 0.47
O -0.72 -0.53 0.02
H 2.39 0.65 -0.23
H 0.25 -2.28 0.61
H -1.46 -2.40 0.14
F 1.85 -0.95 -1.33
H -1.82 1.80 -0.55
C -1.19 2.02 0.31
C 1.72 -0.20 -0.17
H -1.62 1.59 1.21

Harmonic vibrations (cm^-1): 47, 64, 122, 154, 172, 217, 301, 352, 391, 498, 587, 749, 830, 1013, 1046, 1088, 1094, 1108, 1145, 1181, 1209, 1263, 1282, 1334, 1412, 1430, 1491, 1502, 1505, 1514, 1520, 1750, 3043, 3061, 3072, 3098, 3149, 3165, 3177
Zero-point energy: 306 kJ/mol
Entropy at 298.15 K (vibrations below 60 cm^-1 counted as 60): 392.8 J/(mol K)
Rotational constants (GHz): 3.824, 1.090, 0.891

CC(=O)C1(NN)CC1, C5H10N2O

18
CC(=O)C1(NN)CC1
C 1.03 -0.15 0.52
C -0.66 1.55 -0.45
H -1.22 -0.09 1.89
H -0.71 -2.18 1.49
O 1.23 -0.70 1.59
H -1.68 -0.03 -1.61
H 2.05 1.14 -0.90
H 0.07 0.22 -2.07
C -0.37 0.18 0.11
H 0.16 2.24 -0.56
H 3.10 0.16 0.15
H -1.59 1.98 -0.12
N -1.39 -1.80 0.84
N -1.41 -0.37 0.94
C 2.17 0.18 -0.41
H -2.31 -2.12 1.11
H 2.22 -0.58 -1.19
C -0.71 0.35 -1.34

Harmonic vibrations (cm^-1): 86, 130, 139, 205, 255, 290, 331, 379, 426, 504, 530, 618, 694, 783, 832, 888, 900, 952, 970, 1000, 1049, 1055, 1078, 1101, 1128, 1172, 1198, 1323, 1346, 1369, 1405, 1459, 1478, 1489, 1497, 1515, 1658, 1742, 3051, 3125, 3157, 3163, 3165, 3249, 3261, 3464, 3474, 3586
Zero-point energy: 405 kJ/mol
Entropy at 298.15 K (vibrations below 60 cm^-1 counted as 60): 375.6 J/(mol K)
Rotational constants (GHz): 2.556, 2.122, 1.402